Isomers of C4H4N2O2, calculated (isolated molecules, 298.15 K, from a machine-learned potential, ±0.8 kJ/mol)

isomer           enthalpy above the lowest of these (kJ/mol)
N#CC/C(C=O)=N/O  16.3
N#CC/C(C=O)=N\O  0.0